Bonds broken and formed (computed, gas phase, 298.15 K, bond dissociation enthalpies in kJ/mol, machine-learned potential, ±2 kJ/mol)

CC(=O)NC1CCCC1Cc1ccccc1 + O → OC1CCCC1Cc1ccccc1 + CC(N)=O: ΔH 34.6 kJ/mol
  broken: C-N in CC(=O)NC1CCCC1Cc1ccccc1 400.1, O-H in O 496.4
  formed: C-O in OC1CCCC1Cc1ccccc1 395.0, N-H in CC(N)=O 466.9

CC(=O)NC1CCCC1S(C)(=O)=O + [H][H] → CS(=O)(=O)C1CCCC1 + CC(N)=O: ΔH -37.5 kJ/mol
  broken: C-N in CC(=O)NC1CCCC1S(C)(=O)=O 400.7, H-H in [H][H] 435.4
  formed: C-H in CS(=O)(=O)C1CCCC1 406.7, N-H in CC(N)=O 466.9

CC(=O)OC1CCCC1C(=O)N=[N+]=[N-] + Cl → CC(=O)Cl + [N-]=[N+]=NC(=O)C1CCCC1O: ΔH 52.1 kJ/mol
  broken: C-O in CC(=O)OC1CCCC1C(=O)N=[N+]=[N-] 420.4, Cl-H in Cl 431.1
  formed: C-Cl in CC(=O)Cl 352.4, O-H in [N-]=[N+]=NC(=O)C1CCCC1O 447.0

CC(=O)OC1CCCC1C(C)=O + S → CS + CC(=O)OC1CCCC1C=O: ΔH 51.2 kJ/mol
  broken: C-C in CC(=O)OC1CCCC1C(C)=O 360.4, S-H in S 380.5
  formed: C-S in CS 311.1, C-H in CC(=O)OC1CCCC1C=O 378.6

CC(=O)OC1CCCC1C1CC1 + F → FC1CC1 + CC(=O)OC1CCCC1: ΔH 65.7 kJ/mol
  broken: C-C in CC(=O)OC1CCCC1C1CC1 405.6, F-H in F 570.3
  formed: C-F in FC1CC1 501.2, C-H in CC(=O)OC1CCCC1 409.0

CC(=O)OC1CCCC1CO + S → CC(=O)OC1CCCC1S + CO: ΔH 38.5 kJ/mol
  broken: C-C in CC(=O)OC1CCCC1CO 366.3, S-H in S 380.5
  formed: C-S in CC(=O)OC1CCCC1S 306.7, C-H in CO 401.6